Proton affinities of COc1ccc(C(O)C=CC(=O)CCl)cc1, computed (isolated molecules, 298.15 K, ±3 kJ/mol)

{"ion_formed": "COc1ccc(C(O)C=CC(=[OH+])CCl)cc1", "atom": "O", "proton_affinity_kj_per_mol": 888}
{"ion_formed": "C[OH+]c1ccc(C(O)C=CC(=O)CCl)cc1", "atom": "O", "proton_affinity_kj_per_mol": 791}